Reaction enthalpies from bond strengths (calculated, isolated molecules, 298.15 K, bond dissociation enthalpies in kcal/mol, ±0.5 kcal/mol):

CS(=O)NC(N)=O + F (hydrogen fluoride) → CS(=O)NC(=O)NF + [H][H] (hydrogen)
Broken: N-H in CS(=O)NC(N)=O 111.2, F-H in F (hydrogen fluoride) 136.3
Formed: N-F in CS(=O)NC(=O)NF 68.1, H-H in [H][H] (hydrogen) 104.1
ΔH = 247.5 - 172.2 = 75.3 kcal/mol